**Heats of reaction (computed, gas phase, 298.15 K, machine-learned potential, ±0.7 kcal/mol)**

reaction: ΔH (kcal/mol)
CC(=O)OCC(=O)NCc1ccc(F)cc1 + ClCl = CC(=O)OC(Cl)C(=O)NCc1ccc(F)cc1 + Cl: -26.0
C=CCCN(C=O)CNC(C)=O + Br = CC(=O)NCN(C=O)CCC(C)Br: -16.8
CN(C)C(CCCl)C(=O)O + ClCl = CN(CCl)C(CCCl)C(=O)O + Cl: -32.0
C=CC([SiH3])SC=Cc1ccc(F)cc1 + O = CC(O)C([SiH3])SC=Cc1ccc(F)cc1: -12.5
CC(O)C(O)c1ccco1 = C=CC(O)c1ccco1 + O: 15.4
CN(C)c1ccc(CO)o1 + ClCl = CN(CCl)c1ccc(CO)o1 + Cl: -32.5
C=CC(=C)C(C)=O + Cl = C=C(CCCl)C(C)=O: -15.2
COCS(=O)(=O)NCC(C)=O + C = CC + COCS(=O)(=O)NCC=O: 12.7